# Conformers, computed (gas phase, atoms numbered as in the SMILES, hydrogens last, from a machine-learned potential, ±0.4 kJ/mol)

## C=CCCC(=O)OC(=O)CO

conformer  shape                                                                                                                      ΔE (kJ/mol)
1          C1-C2-C3-C4 117°; C2-C3-C4-C5 -66°; C3-C4-C5-O6 -27°; C4-C5-O7-C8 -166°; C5-O7-C8-O9 -135°                                 0.00
2          C1-C2-C3-C4 114°; C2-C3-C4-C5 68°; C3-C4-C5-O6 6°; C4-C5-O7-C8 175°; C5-O7-C8-O9 170°; hydrogen bond O11-H···O9 2.06 Å     2.14
3          C1-C2-C3-C4 121°; C2-C3-C4-C5 179°; C3-C4-C5-O6 3°; C4-C5-O7-C8 -176°; C5-O7-C8-O9 -173°; hydrogen bond O11-H···O9 2.04 Å  2.58
4          C1-C2-C3-C4 115°; C2-C3-C4-C5 66°; C3-C4-C5-O6 20°; C4-C5-O7-C8 -40°; C5-O7-C8-O9 -10°; hydrogen bond O11-H···O9 2.10 Å    2.61
5          C1-C2-C3-C4 -2°; C2-C3-C4-C5 -70°; C3-C4-C5-O6 -34°; C4-C5-O7-C8 174°; C5-O7-C8-O9 130°; hydrogen bond O11-H···O6 2.12 Å   4.36

## CCC(=O)c1cccc(NC(C)=O)c1

conformer  shape                                                                       ΔE (kJ/mol)
1          C1-C2-C3-O4 0°; C2-C3-C5-C6 0°; C8-C9-N10-C11 2°; C9-N10-C11-C12 177°       0.00
2          C1-C2-C3-O4 0°; C2-C3-C5-C6 180°; C8-C9-N10-C11 -179°; C9-N10-C11-C12 178°  1.10
3          C1-C2-C3-O4 98°; C2-C3-C5-C6 -6°; C8-C9-N10-C11 0°; C9-N10-C11-C12 -178°    4.29
4          C1-C2-C3-O4 99°; C2-C3-C5-C6 -4°; C8-C9-N10-C11 -4°; C9-N10-C11-C12 -177°   4.39
5          C1-C2-C3-O4 0°; C2-C3-C5-C6 180°; C8-C9-N10-C11 -1°; C9-N10-C11-C12 -178°   4.63

## OB(O)c1ccon1

conformer  shape                                                 ΔE (kJ/mol)
1          H9-O1-B2-O3 0°; O1-B2-O3-H10 -180°; O1-B2-C4-C5 0°    0.00
2          H9-O1-B2-O3 -180°; O1-B2-O3-H10 180°; O1-B2-C4-C5 1°  13.37
3          H9-O1-B2-O3 -180°; O1-B2-O3-H10 0°; O1-B2-C4-C5 2°    21.83

## NN[C@@H]1CCS[C@@H]2S[C@@H]3C[C@@H](C(F)(F)F)C[C@]213

conformer  shape                                                       ΔE (kJ/mol)
1          H18-N1-N2-C3 147°; N1-N2-C3-C4 -163°; C10-C11-C12-F13 -63°  0.00
2          H18-N1-N2-C3 -150°; N1-N2-C3-C4 -58°; C10-C11-C12-F13 -64°  9.28
3          H18-N1-N2-C3 -86°; N1-N2-C3-C4 -75°; C10-C11-C12-F13 -63°   12.28
4          H18-N1-N2-C3 -152°; N1-N2-C3-C4 -62°; C10-C11-C12-F13 60°   12.35